Calculated enthalpies of homolysis (isolated molecules, 298.15 K, machine-learned potential, ±0.02 eV)

CC(=O)C1CC(Cl)OC1=O

bond,radicals formed,enthalpy of homolysis (eV)
C-H,CC(=O)C1[CH]C(Cl)OC1=O + hydrogen atom ([H]),4.365
C-H,CC(=O)C1C[C](Cl)OC1=O + hydrogen atom ([H]),4.278
C-H,[CH2]C(=O)C1CC(Cl)OC1=O + hydrogen atom ([H]),4.179
C-H,CC(=O)[C]1CC(Cl)OC1=O + hydrogen atom ([H]),3.920
C-C,methyl radical ([CH3]) + O=[C]C1CC(Cl)OC1=O,3.857
C-Cl,CC(=O)C1C[CH]OC1=O + chlorine atom ([Cl]),3.628
C-C,acetyl radical (C[C]=O) + O=C1[CH]CC(Cl)O1,3.412

CC(=O)C1CC(N(C)C)C(=O)O1

bond,radicals formed,enthalpy of homolysis (eV)
C-H,CC(=O)C1[CH]C(N(C)C)C(=O)O1 + hydrogen atom ([H]),4.259
C-H,[CH2]C(=O)C1CC(N(C)C)C(=O)O1 + hydrogen atom ([H]),4.153
C-H,[CH2]N(C)C1CC(C(C)=O)OC1=O + hydrogen atom ([H]),4.042
C-C,methyl radical ([CH3]) + CN(C)C1CC([C]=O)OC1=O,3.766
C-H,CC(=O)[C]1CC(N(C)C)C(=O)O1 + hydrogen atom ([H]),3.691
C-C,acetyl radical (C[C]=O) + CN(C)C1C[CH]OC1=O,3.491
C-H,CC(=O)C1C[C](N(C)C)C(=O)O1 + hydrogen atom ([H]),3.450
C-N,C[N]C1CC(C(C)=O)OC1=O + methyl radical ([CH3]),3.360
C-N,CC(=O)C1C[CH]C(=O)O1 + C[N]C,3.161

CC(=O)C1CC(N)C(=O)O1

bond,radicals formed,enthalpy of homolysis (eV)
N-H,CC(=O)C1CC([NH])C(=O)O1 + hydrogen atom ([H]),4.391
C-H,CC(=O)C1[CH]C(N)C(=O)O1 + hydrogen atom ([H]),4.339
C-H,[CH2]C(=O)C1CC(N)C(=O)O1 + hydrogen atom ([H]),4.168
C-C,methyl radical ([CH3]) + NC1CC([C]=O)OC1=O,3.785
C-H,CC(=O)[C]1CC(N)C(=O)O1 + hydrogen atom ([H]),3.730
C-N,CC(=O)C1C[CH]C(=O)O1 + amino radical ([NH2]),3.537
C-C,acetyl radical (C[C]=O) + NC1C[CH]OC1=O,3.511
C-H,CC(=O)C1C[C](N)C(=O)O1 + hydrogen atom ([H]),3.489

CC(=O)C1CC(N)OC1=O

bond,radicals formed,enthalpy of homolysis (eV)
N-H,CC(=O)C1CC([NH])OC1=O + hydrogen atom ([H]),4.594
C-H,CC(=O)C1[CH]C(N)OC1=O + hydrogen atom ([H]),4.377
C-H,CC(=O)C1C[C](N)OC1=O + hydrogen atom ([H]),4.252
C-H,[CH2]C(=O)C1CC(N)OC1=O + hydrogen atom ([H]),4.192
C-N,CC(=O)C1C[CH]OC1=O + amino radical ([NH2]),4.055
C-H,CC(=O)[C]1CC(N)OC1=O + hydrogen atom ([H]),3.935
C-C,methyl radical ([CH3]) + NC1CC([C]=O)C(=O)O1,3.875
C-C,acetyl radical (C[C]=O) + NC1C[CH]C(=O)O1,3.458

CC(=O)C1CC(S(C)(=O)=O)C(=O)O1

bond,radicals formed,enthalpy of homolysis (eV)
C-H,[CH2]S(=O)(=O)C1CC(C(C)=O)OC1=O + hydrogen atom ([H]),4.540
C-H,CC(=O)C1C[C](S(C)(=O)=O)C(=O)O1 + hydrogen atom ([H]),4.259
C-H,CC(=O)C1[CH]C(S(C)(=O)=O)C(=O)O1 + hydrogen atom ([H]),4.241
C-H,[CH2]C(=O)C1CC(S(C)(=O)=O)C(=O)O1 + hydrogen atom ([H]),4.181
C-C,methyl radical ([CH3]) + CS(=O)(=O)C1CC([C]=O)OC1=O,3.803
C-H,CC(=O)[C]1CC(S(C)(=O)=O)C(=O)O1 + hydrogen atom ([H]),3.798
C-C,acetyl radical (C[C]=O) + CS(=O)(=O)C1C[CH]OC1=O,3.564
C-S,CC(=O)C1CC([S](=O)=O)C(=O)O1 + methyl radical ([CH3]),3.257
C-S,CC(=O)C1C[CH]C(=O)O1 + C[S](=O)=O,2.843

CC(=O)C1CC(S)C(=O)O1

bond,radicals formed,enthalpy of homolysis (eV)
C-H,CC(=O)C1[CH]C(S)C(=O)O1 + hydrogen atom ([H]),4.270
C-H,[CH2]C(=O)C1CC(S)C(=O)O1 + hydrogen atom ([H]),4.162
S-H,CC(=O)C1CC([S])C(=O)O1 + hydrogen atom ([H]),3.810
C-C,methyl radical ([CH3]) + O=[C]C1CC(S)C(=O)O1,3.775
C-H,CC(=O)[C]1CC(S)C(=O)O1 + hydrogen atom ([H]),3.716
C-H,CC(=O)C1C[C](S)C(=O)O1 + hydrogen atom ([H]),3.615
C-C,acetyl radical (C[C]=O) + O=C1O[CH]CC1S,3.508
C-S,CC(=O)C1C[CH]C(=O)O1 + sulfanyl radical ([SH]),2.942

CC(=O)C1CC([N+](=O)[O-])OC1=O

bond,radicals formed,enthalpy of homolysis (eV)
C-H,CC(=O)C1[CH]C([N+](=O)[O-])OC1=O + hydrogen atom ([H]),4.405
C-H,CC(=O)C1C[C]([N+](=O)[O-])OC1=O + hydrogen atom ([H]),4.238
C-H,[CH2]C(=O)C1CC([N+](=O)[O-])OC1=O + hydrogen atom ([H]),4.181
C-H,CC(=O)[C]1CC([N+](=O)[O-])OC1=O + hydrogen atom ([H]),3.935
C-C,methyl radical ([CH3]) + O=[C]C1CC([N+](=O)[O-])OC1=O,3.880
C-C,acetyl radical (C[C]=O) + O=C1[CH]CC([N+](=O)[O-])O1,3.429
C-N,CC(=O)C1C[CH]OC1=O + O=[N+][O-],2.567

CC(=O)C1CC(c2ccccc2)C(=O)O1

bond,radicals formed,enthalpy of homolysis (eV)
C-H,CC(=O)C1CC(c2cc[c]cc2)C(=O)O1 + hydrogen atom ([H]),4.903
C-H,CC(=O)C1CC(c2c[c]ccc2)C(=O)O1 + hydrogen atom ([H]),4.894
C-H,CC(=O)C1CC(c2[c]cccc2)C(=O)O1 + hydrogen atom ([H]),4.838
C-H,CC(=O)C1[CH]C(c2ccccc2)C(=O)O1 + hydrogen atom ([H]),4.254
C-C,CC(=O)C1C[CH]C(=O)O1 + phenyl radical ([c]1ccccc1),4.194
C-H,[CH2]C(=O)C1CC(c2ccccc2)C(=O)O1 + hydrogen atom ([H]),4.162
C-C,methyl radical ([CH3]) + O=[C]C1CC(c2ccccc2)C(=O)O1,3.770
C-H,CC(=O)[C]1CC(c2ccccc2)C(=O)O1 + hydrogen atom ([H]),3.708
C-H,CC(=O)C1C[C](c2ccccc2)C(=O)O1 + hydrogen atom ([H]),3.534
C-C,acetyl radical (C[C]=O) + O=C1O[CH]CC1c1ccccc1,3.505